**Bond lengths and angles (calculated, isolated molecules, atoms numbered as in the SMILES, hydrogens last)**

CC(C)(C)CC(=O)C[N+](=O)[O-]

bond,length (Å)
C1-C2,1.528
C2-C3,1.528
C2-C4,1.529
C2-C5,1.532
C5-C6,1.504
C6=O7,1.206
C6-C8,1.537
C8-N9,1.484
N9=O10,1.222
N9-O11,1.222

angle,value (degrees)
C1-C2-C3,110.5
C1-C2-C4,108.9
C1-C2-C5,110.9
C3-C2-C4,108.9
C3-C2-C5,110.7
C4-C2-C5,106.9
C2-C5-C6,117.7
C5-C6-O7,126.0
C5-C6-C8,118.0
O7-C6-C8,116.0
C6-C8-N9,113.2
C8-N9-O10,117.0
C8-N9-O11,117.5
O10-N9-O11,125.5

CC(C)(C)CC(=O)Cc1ccc(N)cc1

bond,length (Å)
C1-C2,1.528
C2-C3,1.528
C2-C4,1.529
C2-C5,1.532
C5-C6,1.513
C6=O7,1.212
C6-C8,1.519
C8-C9,1.510
C9:C10,1.396
C10:C11,1.386
C11:C12,1.397
C12-N13,1.397
C12:C14,1.395
C14:C15,1.390
C15:C9,1.392

angle,value (degrees)
C1-C2-C3,110.3
C1-C2-C4,108.9
C1-C2-C5,110.2
C3-C2-C4,108.8
C3-C2-C5,111.2
C4-C2-C5,107.3
C2-C5-C6,118.1
C5-C6-O7,124.1
C5-C6-C8,115.2
O7-C6-C8,120.7
C6-C8-C9,109.0
C8-C9-C10,120.2
C8-C9-C15,121.8
C10-C9-C15,118.0

CC(C)(C)CC(=O)Cc1ccco1

bond,length (Å)
C1-C2,1.527
C2-C3,1.527
C2-C4,1.527
C2-C5,1.542
C5-C6,1.515
C6=O7,1.210
C6-C8,1.527
C8-C9,1.484
C9:C10,1.358
C10:C11,1.432
C11:C12,1.354
C12:O13,1.360
O13:C9,1.363

angle,value (degrees)
C1-C2-C3,109.2
C1-C2-C4,109.1
C1-C2-C5,107.3
C3-C2-C4,109.8
C3-C2-C5,110.2
C4-C2-C5,111.1
C2-C5-C6,115.7
C5-C6-O7,122.8
C5-C6-C8,116.8
O7-C6-C8,120.4
C6-C8-C9,112.4
C8-C9-C10,133.8
C8-C9-O13,116.2
C10-C9-O13,110.0

CC(C)CC(=O)CC(C)(C)C

bond,length (Å)
C1-C2,1.523
C2-C3,1.524
C2-C4,1.522
C4-C5,1.514
C5=O6,1.213
C5-C7,1.514
C7-C8,1.545
C8-C9,1.527
C8-C10,1.526
C8-C11,1.528

angle,value (degrees)
C1-C2-C3,110.6
C1-C2-C4,110.2
C3-C2-C4,110.9
C2-C4-C5,114.9
C4-C5-O6,121.9
C4-C5-C7,116.9
O6-C5-C7,121.2
C5-C7-C8,113.7
C7-C8-C9,107.6
C7-C8-C10,110.7
C7-C8-C11,110.7
C9-C8-C10,109.2
C9-C8-C11,109.1
C10-C8-C11,109.6